# Computed isomers (isolated molecules, 298.15 K)

## C15H19ClO (±0.012 eV)

| isomer | ΔH relative to the lowest isomer listed (eV) |
| --- | --- |
| C=C[C@H]1CCC[C@H](COc2ccccc2Cl)C1 | 0.076 |
| C=C[C@H]1CCC[C@@H](COc2ccccc2Cl)C1 | 0.000 |

## C17H16O (±0.012 eV)

| isomer | ΔH relative to the lowest isomer listed (eV) |
| --- | --- |
| Cc1ccc(/C=C\C=C\Oc2ccccc2)cc1 | 0.118 |
| Cc1ccc(/C=C\C=C/Oc2ccccc2)cc1 | 0.098 |
| Cc1ccc(/C=C/C=C/Oc2ccccc2)cc1 | 0.023 |
| Cc1ccc(/C=C/C=C\Oc2ccccc2)cc1 | 0.000 |

## C9H19PS2 (±0.01 eV)

| isomer | ΔH relative to the lowest isomer listed (eV) |
| --- | --- |
| CS[C@@H]1CC[C@H]([P@](C)CS)CC1 | 0.023 |
| CS[C@@H]1CC[C@@H]([P@](C)CS)CC1 | 0.000 |

## C8H11NO2 (±0.02 eV)

| isomer | ΔH relative to the lowest isomer listed (eV) |
| --- | --- |
| C#C/C(=N\O)[C@H]1CCCCO1 | 3.669 |
| C#C[C@H]1CCN(OC(C)=O)C1 | 3.117 |
| CC#C[C@H]1NC(=O)[C@@H]1COC | 2.546 |
| CC(=O)c1nc(C(C)C)co1 | 0.314 |
| COC(=O)[C@H]1CC[C@H](C#N)C1 | 0.000 |

## C7H8F2O2 (±0.009 eV)

| isomer | ΔH relative to the lowest isomer listed (eV) |
| --- | --- |
| C=C/C=C(/CO)C(=O)C(F)F | 0.145 |
| C=C/C=C(\CO)C(=O)C(F)F | 0.000 |

## C14H23N3O2S (±0.013 eV)

| isomer | ΔH relative to the lowest isomer listed (eV) |
| --- | --- |
| CS(=O)(=O)[C@H](N)[C@]1(NCc2ccccc2)CCCNC1 | 0.067 |
| CS(=O)(=O)[C@H](N)[C@@]1(NCc2ccccc2)CCCNC1 | 0.000 |

## C9H17N3 (±0.01 eV)

| isomer | ΔH relative to the lowest isomer listed (eV) |
| --- | --- |
| C#CCN[C@H]1CC[C@@H](CCN)N1 | 0.041 |
| C#CCN[C@H]1CC[C@H](CCN)N1 | 0.000 |

## C9H17BrN4OS (±0.011 eV)

| isomer | ΔH relative to the lowest isomer listed (eV) |
| --- | --- |
| CN(C)[C@H](O)[C@](C)(C[C@H](N)Br)c1ncsn1 | 0.024 |
| CN(C)[C@H](O)[C@@](C)(C[C@@H](N)Br)c1ncsn1 | 0.015 |
| CN(C)[C@H](O)[C@](C)(C[C@@H](N)Br)c1ncsn1 | 0.015 |
| CN(C)[C@H](O)[C@@](C)(C[C@H](N)Br)c1ncsn1 | 0.000 |